Computed conformers (gas phase, atoms numbered as in the SMILES, hydrogens last, from a machine-learned potential, ±0.004 eV):

COCC#C[C@@]1(Cl)N[C@@H]2CCC[C@@H]2C[C@@H](C)[C@@H]1S:

conformer  shape                                    relative energy (eV)
1          C1-O2-C3-C4 -66°; C15-C17-S18-H40 -64°   0.000
2          C1-O2-C3-C4 -66°; C15-C17-S18-H40 -63°   0.003
3          C1-O2-C3-C4 66°; C15-C17-S18-H40 -65°    0.003
4          C1-O2-C3-C4 180°; C15-C17-S18-H40 -65°   0.039
5          C1-O2-C3-C4 -179°; C15-C17-S18-H40 -59°  0.060

COCC#C[C@@]1(Cl)N[C@H]2CCC[C@@H]2C[C@@H](C)[C@@H]1S:

conformer  shape                                    relative energy (eV)
1          C1-O2-C3-C4 -63°; C15-C17-S18-H40 -65°   0.000
2          C1-O2-C3-C4 -67°; C15-C17-S18-H40 162°   0.026
3          C1-O2-C3-C4 66°; C15-C17-S18-H40 162°    0.033
4          C1-O2-C3-C4 -178°; C15-C17-S18-H40 -67°  0.064
5          C1-O2-C3-C4 179°; C15-C17-S18-H40 -68°   0.101

COCC#C[C@@]1(Cl)N[C@H]2CCC[C@@H]2C[C@H](C)[C@@H]1S:

conformer  shape                                   relative energy (eV)
1          C1-O2-C3-C4 -65°; C15-C17-S18-H40 162°  0.000
2          C1-O2-C3-C4 -66°; C15-C17-S18-H40 161°  0.002
3          C1-O2-C3-C4 66°; C15-C17-S18-H40 175°   0.102
4          C1-O2-C3-C4 -67°; C15-C17-S18-H40 174°  0.107
5          C1-O2-C3-C4 -66°; C15-C17-S18-H40 161°  0.136